**Geometry, computed (gas phase, Å, at the energy minimum)**

29
C13H12N2O2
C 0.3506 -0.0461 -2.2888
C 3.4508 -1.3592 -3.8672
H -1.1690 -0.6891 5.0075
C 2.5418 -0.8415 -2.8860
H -0.5488 -1.3788 3.5432
C -0.1609 0.7113 0.0714
C 2.0944 -0.1161 -0.6363
H 0.8967 -0.7156 -4.2567
C -2.3154 1.2035 1.0135
N 4.1831 -1.7764 -4.6618
C 0.7702 0.1741 -0.9781
H 3.9983 -0.8448 -1.3082
H 2.4320 0.0486 0.3766
C -1.5827 1.1040 -0.3269
H 0.3082 1.5900 0.5350
H -0.6631 0.1837 -2.5821
N -1.2396 -0.8163 4.0137
C -0.3879 -0.2356 1.2535
H -1.6179 2.0262 -0.9027
H -2.0451 2.1201 1.5377
C 1.2264 -0.5508 -3.2414
H -2.3581 -0.8966 1.5511
H -2.0305 0.3115 -0.9305
O -2.4649 1.0858 3.8287
C -1.7928 0.0078 1.8008
C -1.8584 0.1672 3.3157
C 2.9764 -0.6212 -1.5770
O 0.4027 -1.0402 1.6842
H -3.3965 1.1945 0.9110

Structure: N#Cc1ccc([C@H]2CC[C@H](C(N)=O)C2=O)cc1